Conformers of CN[C@H]1CC[C@H](C#N)[C@@](C)(C#N)NC1, calculated (gas phase, atoms numbered as in the SMILES, hydrogens last, ±0.4 kJ/mol):

conformer	shape	ΔE (kJ/mol)
1	C1-N2-C3-C4 81°	0.0
2	C1-N2-C3-C4 158°	4.5
3	C1-N2-C3-C4 154°	5.1
4	C1-N2-C3-C4 173°	5.9
5	C1-N2-C3-C4 65°	7.6